**Proton affinities, calculated (isolated molecules, 298.15 K, machine-learned potential, ±1.9 kJ/mol)**

**C=Cc1csnn1**

| ion formed | atom | proton affinity (kJ/mol) |
| --- | --- | --- |
| C=Cc1csn[nH+]1 | N | 876.1 |
| C=Cc1cs[nH+]n1 | N | 850.8 |

**C=Cc1n[nH]c(C(C)C(F)(F)F)n1**

| ion formed | atom | proton affinity (kJ/mol) |
| --- | --- | --- |
| C=Cc1n[nH]c(C(C)C(F)(F)F)[nH+]1 | N | 905.1 |
| C=Cc1nc(C(C)C(F)(F)F)[nH][nH+]1 | N | 876.8 |

**C=Cc1n[nH]c(C)n1**

| ion formed | atom | proton affinity (kJ/mol) |
| --- | --- | --- |
| C=Cc1n[nH]c(C)[nH+]1 | N | 926.8 |

**C=Cc1n[nH]nc1Cl**

| ion formed | atom | proton affinity (kJ/mol) |
| --- | --- | --- |
| C=Cc1[nH+][nH]nc1Cl | N | 828.5 |
| C=Cc1n[nH][nH+]c1Cl | N | 822.1 |